Computed proton affinities (isolated molecules, 298.15 K, from a machine-learned potential, ±0.6 kcal/mol)

NCC(S)NC(=O)c1ccccc1:

{"ion_formed": "[NH3+]CC(S)NC(=O)c1ccccc1", "atom": "N", "proton_affinity_kcal_per_mol": 229.2}
{"ion_formed": "NCC(S)NC(=[OH+])c1ccccc1", "atom": "O", "proton_affinity_kcal_per_mol": 218.5}

O=C(NC(Br)Br)c1ccccc1:

{"ion_formed": "[OH+]=C(NC(Br)Br)c1ccccc1", "atom": "O", "proton_affinity_kcal_per_mol": 206.9}

O=C(NC(Br)C(F)(F)F)c1ccccc1:

{"ion_formed": "[OH+]=C(NC(Br)C(F)(F)F)c1ccccc1", "atom": "O", "proton_affinity_kcal_per_mol": 205.0}

O=C(NC(Br)C1CC1)c1ccccc1:

{"ion_formed": "[OH+]=C(NC(Br)C1CC1)c1ccccc1", "atom": "O", "proton_affinity_kcal_per_mol": 215.3}

O=C(NC(Br)[N+](=O)[O-])c1ccccc1:

{"ion_formed": "O=[N+]([O-])C(Br)NC(=[OH+])c1ccccc1", "atom": "O", "proton_affinity_kcal_per_mol": 202.1}

O=C(NC(C(=O)O)C(=O)O)c1ccccc1:

{"ion_formed": "O=C(O)C(NC(=[OH+])c1ccccc1)C(=O)O", "atom": "O", "proton_affinity_kcal_per_mol": 215.1}

O=C(NC(C(=O)O)C(F)(F)F)c1ccccc1:

{"ion_formed": "O=C(O)C(NC(=[OH+])c1ccccc1)C(F)(F)F", "atom": "O", "proton_affinity_kcal_per_mol": 210.6}

O=C(NC(C(=O)O)C1CC1)c1ccccc1:

{"ion_formed": "O=C(O)C(NC(=[OH+])c1ccccc1)C1CC1", "atom": "O", "proton_affinity_kcal_per_mol": 220.7}